# Computed bond dissociation enthalpies (isolated molecules, 298.15 K, machine-learned potential, ±0.5 kcal/mol)

## NCC(O)C[N+](=O)[O-]

{"bond": "C-N", "radicals_formed": "[CH2]C(O)CN + O=[N+][O-]", "bond_dissociation_enthalpy_kcal_per_mol": 62.7}
{"bond": "C-C", "radicals_formed": "[CH2]N + O=[N+]([O-])C[CH]O", "bond_dissociation_enthalpy_kcal_per_mol": 80.5}
{"bond": "C-C", "radicals_formed": "NC[CH]O + [CH2][N+](=O)[O-]", "bond_dissociation_enthalpy_kcal_per_mol": 86.8}
{"bond": "C-N", "radicals_formed": "[NH2] + [CH2]C(O)C[N+](=O)[O-]", "bond_dissociation_enthalpy_kcal_per_mol": 88.5}
{"bond": "C-H", "radicals_formed": "NC[C](O)C[N+](=O)[O-] + [H]", "bond_dissociation_enthalpy_kcal_per_mol": 92.0}
{"bond": "C-H", "radicals_formed": "N[CH]C(O)C[N+](=O)[O-] + [H]", "bond_dissociation_enthalpy_kcal_per_mol": 92.4}
{"bond": "C-O", "radicals_formed": "NC[CH]C[N+](=O)[O-] + [OH]", "bond_dissociation_enthalpy_kcal_per_mol": 97.0}
{"bond": "C-H", "radicals_formed": "NCC(O)[CH][N+](=O)[O-] + [H]", "bond_dissociation_enthalpy_kcal_per_mol": 98.2}
{"bond": "N-H", "radicals_formed": "[NH]CC(O)C[N+](=O)[O-] + [H]", "bond_dissociation_enthalpy_kcal_per_mol": 101.3}
{"bond": "O-H", "radicals_formed": "NCC([O])C[N+](=O)[O-] + [H]", "bond_dissociation_enthalpy_kcal_per_mol": 109.0}

## CNc1ccc(C)s1

{"bond": "C-N", "radicals_formed": "[CH3] + Cc1ccc([NH])s1", "bond_dissociation_enthalpy_kcal_per_mol": 61.6}
{"bond": "N-H", "radicals_formed": "C[N]c1ccc(C)s1 + [H]", "bond_dissociation_enthalpy_kcal_per_mol": 76.8}
{"bond": "C-H", "radicals_formed": "[CH2]c1ccc(NC)s1 + [H]", "bond_dissociation_enthalpy_kcal_per_mol": 84.9}
{"bond": "C-H", "radicals_formed": "[CH2]Nc1ccc(C)s1 + [H]", "bond_dissociation_enthalpy_kcal_per_mol": 91.9}
{"bond": "C-N", "radicals_formed": "C[NH] + Cc1cc[c]s1", "bond_dissociation_enthalpy_kcal_per_mol": 101.8}
{"bond": "C-C", "radicals_formed": "CNc1cc[c]s1 + [CH3]", "bond_dissociation_enthalpy_kcal_per_mol": 108.1}
{"bond": "C-H", "radicals_formed": "CNc1c[c]c(C)s1 + [H]", "bond_dissociation_enthalpy_kcal_per_mol": 114.7}
{"bond": "C-H", "radicals_formed": "CNc1[c]cc(C)s1 + [H]", "bond_dissociation_enthalpy_kcal_per_mol": 115.9}

## O=C(NCF)NCCl

{"bond": "C-Cl", "radicals_formed": "[CH2]NC(=O)NCF + [Cl]", "bond_dissociation_enthalpy_kcal_per_mol": 79.5}
{"bond": "C-N", "radicals_formed": "[NH]C(=O)NCF + [CH2]Cl", "bond_dissociation_enthalpy_kcal_per_mol": 91.6}
{"bond": "C-N", "radicals_formed": "O=[C]NCF + [NH]CCl", "bond_dissociation_enthalpy_kcal_per_mol": 95.7}
{"bond": "C-N", "radicals_formed": "O=[C]NCCl + [NH]CF", "bond_dissociation_enthalpy_kcal_per_mol": 95.8}
{"bond": "C-H", "radicals_formed": "O=C(N[CH]Cl)NCF + [H]", "bond_dissociation_enthalpy_kcal_per_mol": 96.4}
{"bond": "C-N", "radicals_formed": "[NH]C(=O)NCCl + [CH2]F", "bond_dissociation_enthalpy_kcal_per_mol": 97.9}
{"bond": "C-H", "radicals_formed": "O=C(N[CH]F)NCCl + [H]", "bond_dissociation_enthalpy_kcal_per_mol": 100.1}
{"bond": "N-H", "radicals_formed": "O=C([N]CF)NCCl + [H]", "bond_dissociation_enthalpy_kcal_per_mol": 105.8}
{"bond": "N-H", "radicals_formed": "O=C([N]CCl)NCF + [H]", "bond_dissociation_enthalpy_kcal_per_mol": 106.6}
{"bond": "C-F", "radicals_formed": "[CH2]NC(=O)NCCl + [F]", "bond_dissociation_enthalpy_kcal_per_mol": 110.7}

## CCNC(=O)OCCN

{"bond": "C-C", "radicals_formed": "[CH2]OC(=O)NCC + [CH2]N", "bond_dissociation_enthalpy_kcal_per_mol": 82.4}
{"bond": "C-C", "radicals_formed": "[CH3] + [CH2]NC(=O)OCCN", "bond_dissociation_enthalpy_kcal_per_mol": 84.0}
{"bond": "C-N", "radicals_formed": "[CH2]COC(=O)NCC + [NH2]", "bond_dissociation_enthalpy_kcal_per_mol": 86.9}
{"bond": "C-H", "radicals_formed": "CCNC(=O)OC[CH]N + [H]", "bond_dissociation_enthalpy_kcal_per_mol": 89.1}
{"bond": "C-O", "radicals_formed": "CCNC([O])=O + [CH2]CN", "bond_dissociation_enthalpy_kcal_per_mol": 90.0}
{"bond": "C-H", "radicals_formed": "C[CH]NC(=O)OCCN + [H]", "bond_dissociation_enthalpy_kcal_per_mol": 93.4}
{"bond": "C-N", "radicals_formed": "[CH2]C + [NH]C(=O)OCCN", "bond_dissociation_enthalpy_kcal_per_mol": 95.8}
{"bond": "C-O", "radicals_formed": "CCN[C]=O + NCC[O]", "bond_dissociation_enthalpy_kcal_per_mol": 99.0}
{"bond": "C-H", "radicals_formed": "CCNC(=O)O[CH]CN + [H]", "bond_dissociation_enthalpy_kcal_per_mol": 99.1}
{"bond": "N-H", "radicals_formed": "CCNC(=O)OCC[NH] + [H]", "bond_dissociation_enthalpy_kcal_per_mol": 100.4}
{"bond": "C-N", "radicals_formed": "CC[NH] + NCCO[C]=O", "bond_dissociation_enthalpy_kcal_per_mol": 101.2}
{"bond": "C-H", "radicals_formed": "[CH2]CNC(=O)OCCN + [H]", "bond_dissociation_enthalpy_kcal_per_mol": 102.4}
{"bond": "N-H", "radicals_formed": "CC[N]C(=O)OCCN + [H]", "bond_dissociation_enthalpy_kcal_per_mol": 107.8}

## CSc1cocc1Cl

{"bond": "C-S", "radicals_formed": "[CH3] + [S]c1cocc1Cl", "bond_dissociation_enthalpy_kcal_per_mol": 65.9}
{"bond": "C-S", "radicals_formed": "C[S] + Clc1[c]coc1", "bond_dissociation_enthalpy_kcal_per_mol": 94.4}
{"bond": "C-H", "radicals_formed": "[CH2]Sc1cocc1Cl + [H]", "bond_dissociation_enthalpy_kcal_per_mol": 95.4}
{"bond": "C-Cl", "radicals_formed": "CSc1[c]coc1 + [Cl]", "bond_dissociation_enthalpy_kcal_per_mol": 101.7}
{"bond": "C-H", "radicals_formed": "CSc1[c]occ1Cl + [H]", "bond_dissociation_enthalpy_kcal_per_mol": 120.7}
{"bond": "C-H", "radicals_formed": "CSc1co[c]c1Cl + [H]", "bond_dissociation_enthalpy_kcal_per_mol": 120.9}

## C=C(C)C1=CCC1

{"bond": "C-H", "radicals_formed": "C=C(C)C1=C[CH]C1 + [H]", "bond_dissociation_enthalpy_kcal_per_mol": 86.0}
{"bond": "C-H", "radicals_formed": "[CH2]C(=C)C1=CCC1 + [H]", "bond_dissociation_enthalpy_kcal_per_mol": 90.3}
{"bond": "C-H", "radicals_formed": "C=C(C)C1=CC[CH]1 + [H]", "bond_dissociation_enthalpy_kcal_per_mol": 93.3}
{"bond": "C-C", "radicals_formed": "C=[C]C1=CCC1 + [CH3]", "bond_dissociation_enthalpy_kcal_per_mol": 100.2}
{"bond": "C-H", "radicals_formed": "C=C(C)C1=[C]CC1 + [H]", "bond_dissociation_enthalpy_kcal_per_mol": 111.6}
{"bond": "C-H", "radicals_formed": "[CH]=C(C)C1=CCC1 + [H]", "bond_dissociation_enthalpy_kcal_per_mol": 112.8}
{"bond": "C-C", "radicals_formed": "C=[C]C + [C]1=CCC1", "bond_dissociation_enthalpy_kcal_per_mol": 116.9}

## NS(=O)(=O)C1CNNC1

{"bond": "C-S", "radicals_formed": "N[S](=O)=O + [CH]1CNNC1", "bond_dissociation_enthalpy_kcal_per_mol": 74.4}
{"bond": "N-S", "radicals_formed": "[NH2] + O=[S](=O)C1CNNC1", "bond_dissociation_enthalpy_kcal_per_mol": 77.6}
{"bond": "N-H", "radicals_formed": "NS(=O)(=O)C1C[N]NC1 + [H]", "bond_dissociation_enthalpy_kcal_per_mol": 79.7}
{"bond": "C-H", "radicals_formed": "NS(=O)(=O)C1[CH]NNC1 + [H]", "bond_dissociation_enthalpy_kcal_per_mol": 91.5}
{"bond": "C-H", "radicals_formed": "NS(=O)(=O)[C]1CNNC1 + [H]", "bond_dissociation_enthalpy_kcal_per_mol": 99.3}
{"bond": "N-H", "radicals_formed": "[NH]S(=O)(=O)C1CNNC1 + [H]", "bond_dissociation_enthalpy_kcal_per_mol": 106.1}

## CS(=O)(=O)CC(O)CN

{"bond": "C-S", "radicals_formed": "[CH3] + NCC(O)C[S](=O)=O", "bond_dissociation_enthalpy_kcal_per_mol": 72.4}
{"bond": "C-S", "radicals_formed": "C[S](=O)=O + [CH2]C(O)CN", "bond_dissociation_enthalpy_kcal_per_mol": 74.2}
{"bond": "C-C", "radicals_formed": "CS(=O)(=O)C[CH]O + [CH2]N", "bond_dissociation_enthalpy_kcal_per_mol": 79.1}
{"bond": "C-N", "radicals_formed": "[CH2]C(O)CS(C)(=O)=O + [NH2]", "bond_dissociation_enthalpy_kcal_per_mol": 89.1}
{"bond": "C-C", "radicals_formed": "[CH2]S(C)(=O)=O + NC[CH]O", "bond_dissociation_enthalpy_kcal_per_mol": 90.2}
{"bond": "C-H", "radicals_formed": "CS(=O)(=O)C[C](O)CN + [H]", "bond_dissociation_enthalpy_kcal_per_mol": 90.7}
{"bond": "C-H", "radicals_formed": "CS(=O)(=O)CC(O)[CH]N + [H]", "bond_dissociation_enthalpy_kcal_per_mol": 93.1}
{"bond": "C-O", "radicals_formed": "CS(=O)(=O)C[CH]CN + [OH]", "bond_dissociation_enthalpy_kcal_per_mol": 96.6}
{"bond": "N-H", "radicals_formed": "CS(=O)(=O)CC(O)C[NH] + [H]", "bond_dissociation_enthalpy_kcal_per_mol": 101.1}
{"bond": "C-H", "radicals_formed": "CS(=O)(=O)[CH]C(O)CN + [H]", "bond_dissociation_enthalpy_kcal_per_mol": 101.3}
{"bond": "C-H", "radicals_formed": "[CH2]S(=O)(=O)CC(O)CN + [H]", "bond_dissociation_enthalpy_kcal_per_mol": 105.1}
{"bond": "O-H", "radicals_formed": "CS(=O)(=O)CC([O])CN + [H]", "bond_dissociation_enthalpy_kcal_per_mol": 108.6}